Calculated reaction enthalpies from bond strengths (gas phase, 298.15 K, bond dissociation enthalpies in kcal/mol, ±0.5 kcal/mol):

CC(O)(Cl)C#N + F (hydrogen fluoride) -> CC(O)(F)C#N + Cl (hydrogen chloride): ΔH -2.1 kcal/mol
  broken: C-Cl in CC(O)(Cl)C#N 69.4, F-H in F (hydrogen fluoride) 136.3
  formed: C-F in CC(O)(F)C#N 104.8, Cl-H in Cl (hydrogen chloride) 103.0

CCC(O)(C#N)Cc1ccc(C#N)cc1 + ClCl (chlorine) -> N#Cc1ccc(CC(O)(C#N)CCl)cc1 + CCl (chloromethane): ΔH -17.9 kcal/mol
  broken: C-C in CCC(O)(C#N)Cc1ccc(C#N)cc1 92.8, Cl-Cl in ClCl (chlorine) 57.8
  formed: C-Cl in N#Cc1ccc(CC(O)(C#N)CCl)cc1 84.9, C-Cl in CCl (chloromethane) 83.6

CCCC(O)(C#N)CC + Cl (hydrogen chloride) -> CCC(O)(C#N)CCl + CC (ethane): ΔH 6.8 kcal/mol
  broken: C-C in CCCC(O)(C#N)CC 90.3, Cl-H in Cl (hydrogen chloride) 103.0
  formed: C-Cl in CCC(O)(C#N)CCl 85.5, C-H in CC (ethane) 101.0

CCCC(O)(C#N)c1ccc(C#N)cc1 + Cl (hydrogen chloride) -> CCCC(O)(C#N)c1ccc(Cl)cc1 + C#N (hydrogen cyanide): ΔH 12.9 kcal/mol
  broken: C-C in CCCC(O)(C#N)c1ccc(C#N)cc1 133.1, Cl-H in Cl (hydrogen chloride) 103.0
  formed: C-Cl in CCCC(O)(C#N)c1ccc(Cl)cc1 96.9, C-H in C#N (hydrogen cyanide) 126.3

CN(C)C(C)(O)C#N + OO (hydrogen peroxide) -> N#CO + CN(C)C(C)(O)O: ΔH -56.2 kcal/mol
  broken: C-C in CN(C)C(C)(O)C#N 111.3, O-O in OO (hydrogen peroxide) 50.1
  formed: C-O in N#CO 117.6, C-O in CN(C)C(C)(O)O 100.0

CN(C)CC(O)(C#N)c1cccs1 + N (ammonia) -> Nc1cccs1 (2-aminothiophene) + CN(C)CC(O)C#N: ΔH 10.9 kcal/mol
  broken: C-C in CN(C)CC(O)(C#N)c1cccs1 92.7, N-H in N (ammonia) 107.2
  formed: C-N in Nc1cccs1 (2-aminothiophene) 104.7, C-H in CN(C)CC(O)C#N 84.3

COC(=O)C(C)(O)C#N + N (ammonia) -> NO (hydroxylamine) + COC(=O)C(C)C#N: ΔH 38.8 kcal/mol
  broken: O-C in COC(=O)C(C)(O)C#N 81.6, N-H in N (ammonia) 107.2
  formed: O-N in NO (hydroxylamine) 63.6, C-H in COC(=O)C(C)C#N 86.4

COC(=O)CC(O)(C#N)CN + [H][H] (hydrogen) -> N#CC(O)CN + COC(C)=O (methyl acetate): ΔH -5.8 kcal/mol
  broken: C-C in COC(=O)CC(O)(C#N)CN 74.9, H-H in [H][H] (hydrogen) 104.1
  formed: C-H in N#CC(O)CN 86.3, C-H in COC(C)=O (methyl acetate) 98.5